Bonds broken and formed, computed (isolated molecules, 298.15 K, bond dissociation enthalpies in kJ/mol, from a machine-learned potential, ±2 kJ/mol)

O=CC=CC=Cc1ccco1 + chlorine, ClCl → 2-chlorofuran, Clc1ccco1 + O=CC=CC=CCl; broken C-C in O=CC=CC=Cc1ccco1 541, Cl-Cl in chlorine, ClCl 242; formed C-Cl in 2-chlorofuran, Clc1ccco1 423, C-Cl in O=CC=CC=CCl 401; ΔH 783 - 824 = -41 kJ/mol

[N-]=[N+]=NCC(=O)OCO + chlorine, ClCl → hydrogen chloride, Cl + [N-]=[N+]=NC(Cl)C(=O)OCO; broken H-C in [N-]=[N+]=NCC(=O)OCO 347, Cl-Cl in chlorine, ClCl 242; formed H-Cl in hydrogen chloride, Cl 431, C-Cl in [N-]=[N+]=NC(Cl)C(=O)OCO 269; ΔH 589 - 700 = -111 kJ/mol

CC(=O)c1cnc(C#N)cn1 + hydrogen chloride, Cl → chloromethane, CCl + N#Cc1cnc(C=O)cn1; broken C-C in CC(=O)c1cnc(C#N)cn1 375, Cl-H in hydrogen chloride, Cl 431; formed C-Cl in chloromethane, CCl 350, C-H in N#Cc1cnc(C=O)cn1 392; ΔH 806 - 742 = 64 kJ/mol

C#Cc1ccccc1Cc1ccccc1 + ammonia, N → aniline, Nc1ccccc1 + C#Cc1ccccc1C; broken C-C in C#Cc1ccccc1Cc1ccccc1 378, N-H in ammonia, N 449; formed C-N in aniline, Nc1ccccc1 435, C-H in C#Cc1ccccc1C 374; ΔH 827 - 809 = 18 kJ/mol

CS(=O)(=O)c1cccc(CCC(=O)O)c1 + hydrogen chloride, Cl → O=C(O)CCCl + methylsulfonylbenzene, CS(=O)(=O)c1ccccc1; broken C-C in CS(=O)(=O)c1cccc(CCC(=O)O)c1 436, Cl-H in hydrogen chloride, Cl 431; formed C-Cl in O=C(O)CCCl 352, C-H in methylsulfonylbenzene, CS(=O)(=O)c1ccccc1 474; ΔH 867 - 826 = 41 kJ/mol